## Enthalpies of isomers of C7H8F4O, computed (gas phase, 298.15 K, ±0.02 eV)

isomer: enthalpy above the lowest of these (eV)
C=C[C@H](O/C=C/C(F)F)C(F)F: 1.814
FCC1=CCC[C@H]1OC(F)(F)F: 0.393
O=C1[C@H](C(F)F)CC[C@H]1C(F)F: 0.000